Bond lengths and angles, calculated (gas phase, atoms numbered as in the SMILES, hydrogens last)

OCCC[C@H](O)[C@@H](O)[C@@H]1CO1:

{"bond": "O1-C2", "length_angstrom": 1.413}
{"bond": "C2-C3", "length_angstrom": 1.522}
{"bond": "C3-C4", "length_angstrom": 1.529}
{"bond": "C4-C5", "length_angstrom": 1.520}
{"bond": "C5-O6", "length_angstrom": 1.432}
{"bond": "C5-C7", "length_angstrom": 1.529}
{"bond": "C7-O8", "length_angstrom": 1.415}
{"bond": "C7-C9", "length_angstrom": 1.511}
{"bond": "C9-C10", "length_angstrom": 1.461}
{"bond": "C10-O11", "length_angstrom": 1.436}
{"bond": "O11-C9", "length_angstrom": 1.443}

{"angle": "O1-C2-C3", "value_degrees": 113.8}
{"angle": "C2-C3-C4", "value_degrees": 116.4}
{"angle": "C3-C4-C5", "value_degrees": 116.2}
{"angle": "C4-C5-O6", "value_degrees": 108.7}
{"angle": "C4-C5-C7", "value_degrees": 111.6}
{"angle": "O6-C5-C7", "value_degrees": 108.2}
{"angle": "C5-C7-O8", "value_degrees": 110.2}
{"angle": "C5-C7-C9", "value_degrees": 113.7}
{"angle": "O8-C7-C9", "value_degrees": 109.6}
{"angle": "C7-C9-C10", "value_degrees": 124.1}
{"angle": "C7-C9-O11", "value_degrees": 117.5}
{"angle": "C10-C9-O11", "value_degrees": 59.3}
{"angle": "C9-C10-O11", "value_degrees": 59.7}
{"angle": "C10-O11-C9", "value_degrees": 61.0}

C1C[C@H]2[C@@H](CC[C@H]3O[C@@H]23)CO1:

{"bond": "C1-C2", "length_angstrom": 1.520}
{"bond": "C2-C3", "length_angstrom": 1.524}
{"bond": "C3-C4", "length_angstrom": 1.527}
{"bond": "C4-C5", "length_angstrom": 1.521}
{"bond": "C5-C6", "length_angstrom": 1.529}
{"bond": "C6-C7", "length_angstrom": 1.511}
{"bond": "C7-O8", "length_angstrom": 1.437}
{"bond": "O8-C9", "length_angstrom": 1.430}
{"bond": "C4-C10", "length_angstrom": 1.519}
{"bond": "C10-O11", "length_angstrom": 1.416}
{"bond": "O11-C1", "length_angstrom": 1.417}
{"bond": "C9-C3", "length_angstrom": 1.502}
{"bond": "C9-C7", "length_angstrom": 1.467}

{"angle": "C2-C1-O11", "value_degrees": 111.9}
{"angle": "C1-C2-C3", "value_degrees": 109.3}
{"angle": "C2-C3-C4", "value_degrees": 109.4}
{"angle": "C2-C3-C9", "value_degrees": 113.2}
{"angle": "C4-C3-C9", "value_degrees": 111.4}
{"angle": "C3-C4-C5", "value_degrees": 109.9}
{"angle": "C3-C4-C10", "value_degrees": 108.7}
{"angle": "C5-C4-C10", "value_degrees": 113.1}
{"angle": "C4-C5-C6", "value_degrees": 111.2}
{"angle": "C5-C6-C7", "value_degrees": 113.4}
{"angle": "C6-C7-O8", "value_degrees": 116.2}
{"angle": "C6-C7-C9", "value_degrees": 121.5}
{"angle": "O8-C7-C9", "value_degrees": 59.0}
{"angle": "C7-O8-C9", "value_degrees": 61.5}